Interaction energies (computed, isolated molecules, molecules kept rigid in the shapes that they have in contact, zero with the same shapes far apart, from a machine-learned potential, ±0.1 kcal/mol)

**S=C=S and O=CC=O, S···C**

| distance (Å) | interaction energy (kcal/mol) |
| --- | --- |
| 3.19 | -1.2 |
| 3.39 | -2.2 |
| 3.59 | -2.5 |
| 3.79 | -2.4 |
| 3.99 | -2.1 |
| 4.29 | -1.6 |
| 4.59 | -1.2 |
| 5.09 | -0.7 |
| 5.59 | -0.4 |
| 6.59 | -0.2 |
| 7.59 | -0.1 |
| 9.59 | 0.0 |

**O=CCOC[SiH3] and CC#N, Si···C**

| distance (Å) | interaction energy (kcal/mol) |
| --- | --- |
| 3.61 | -3.6 |
| 3.81 | -4.9 |
| 4.01 | -5.2 |
| 4.21 | -5.0 |
| 4.41 | -4.6 |
| 4.71 | -3.8 |
| 5.01 | -3.0 |
| 5.51 | -2.0 |
| 6.01 | -1.4 |
| 7.01 | -0.6 |
| 8.01 | -0.3 |
| 10.01 | -0.1 |

**C[O-] and CC#N, O···H**

| distance (Å) | interaction energy (kcal/mol) |
| --- | --- |
| 1.18 | -13.3 |
| 1.38 | -22.3 |
| 1.58 | -24.2 |
| 1.78 | -23.2 |
| 1.98 | -20.9 |
| 2.28 | -17.2 |
| 2.58 | -14.0 |
| 3.08 | -10.1 |
| 3.58 | -7.5 |
| 4.58 | -4.6 |
| 5.58 | -3.1 |
| 7.58 | -1.7 |

**O=C1OC[C@@H]1Br and C, Br···C**

| distance (Å) | interaction energy (kcal/mol) |
| --- | --- |
| 3.66 | -1.0 |
| 3.86 | -1.7 |
| 4.06 | -1.8 |
| 4.26 | -1.7 |
| 4.46 | -1.5 |
| 4.76 | -1.2 |
| 5.06 | -0.9 |
| 5.56 | -0.5 |
| 6.06 | -0.3 |
| 7.06 | -0.1 |
| 8.06 | -0.1 |
| 10.06 | 0.0 |